Calculated proton affinities of COCC1CN1S (isolated molecules, 298.15 K, ±0.4 kcal/mol):

| ion formed | atom | proton affinity (kcal/mol) |
| --- | --- | --- |
| COCC1C[NH+]1S | N | 221.3 |
| COCC1CN1[SH2+] | S | 195.2 |